**Bond dissociation enthalpy by substituent, calculated (isolated molecules, 298.15 K, ±0.5 kcal/mol)**

substituent: molecule; product; bond dissociation enthalpy (kcal/mol)
4-nitrophenyl: O=C(OCF)OCc1ccc([N+](=O)[O-])cc1; O=C(O[CH]c1ccc([N+](=O)[O-])cc1)OCF + [H]; 85.8
amino: NCOC(=O)OCF; N[CH]OC(=O)OCF + [H]; 97.5
methoxymethyl: COCCOC(=O)OCF; COC[CH]OC(=O)OCF + [H]; 99.4
hydroxymethyl: O=C(OCF)OCCO; O=C(O[CH]CO)OCF + [H]; 100.0
H: COC(=O)OCF; [CH2]OC(=O)OCF + [H]; 100.4
fluoro: O=C(OCF)OCF; O=C(O[CH]F)OCF + [H]; 102.4

methylthio: COC(=O)CC(=O)OC(=O)CSC; COC(=O)CC([O])=O + CSC[C]=O; 91.1
methoxy: COCC(=O)OC(=O)CC(=O)OC; COC[C]=O + COC(=O)CC([O])=O; 91.5
formyl: COC(=O)CC(=O)OC(=O)CC=O; COC(=O)CC([O])=O + O=[C]CC=O; 92.1
H: COC(=O)CC(=O)OC(C)=O; COC(=O)CC([O])=O + C[C]=O; 92.4
ethyl: CCCC(=O)OC(=O)CC(=O)OC; CCC[C]=O + COC(=O)CC([O])=O; 92.9
4-aminophenyl: COC(=O)CC(=O)OC(=O)Cc1ccc(N)cc1; COC(=O)CC([O])=O + Nc1ccc(C[C]=O)cc1; 93.2

vinyl: C=CCC(C)(N)C#N; [CH2]C=C + C[C](N)C#N; 60.6
4-pyridyl: CC(N)(C#N)Cc1ccncc1; C[C](N)C#N + [CH2]c1ccncc1; 63.6
amino: CC(N)(C#N)CN; C[C](N)C#N + [CH2]N; 69.3
chloro: CC(N)(C#N)CCl; C[C](N)C#N + [CH2]Cl; 71.9
phenoxy: CC(N)(C#N)COc1ccccc1; C[C](N)C#N + [CH2]Oc1ccccc1; 72.2
isopropyl: CC(C)CC(C)(N)C#N; [CH2]C(C)C + C[C](N)C#N; 72.6
hydroxy: CC(N)(C#N)CO; C[C](N)C#N + [CH2]O; 72.7
H: CC(C)(N)C#N; [CH3] + C[C](N)C#N; 74.8
hydroxymethyl: CC(N)(C#N)CCO; C[C](N)C#N + [CH2]CO; 75.3
aminomethyl: CC(N)(C#N)CCN; C[C](N)C#N + [CH2]CN; 76.0